**Conformers, computed (isolated molecules, atoms numbered as in the SMILES, hydrogens last, ±0.1 kcal/mol)**

C=CCCC(=O)/N=C/[N+](=O)[O-]:

conformer	shape	ΔE (kcal/mol)
1	C1-C2-C3-C4 5°; C2-C3-C4-C5 62°; C3-C4-C5-O6 -143°; C4-C5-N7-C8 -117°; N7-C8-N9-O10 -4°	0.00
2	C1-C2-C3-C4 -124°; C2-C3-C4-C5 59°; C3-C4-C5-O6 -135°; C4-C5-N7-C8 -121°; N7-C8-N9-O10 -179°	0.10
3	C1-C2-C3-C4 -117°; C2-C3-C4-C5 -177°; C3-C4-C5-O6 5°; C4-C5-N7-C8 117°; N7-C8-N9-O10 -1°	1.03
4	C1-C2-C3-C4 -1°; C2-C3-C4-C5 180°; C3-C4-C5-O6 -6°; C4-C5-N7-C8 -120°; N7-C8-N9-O10 1°	1.15

C=CCCC(=O)/N=C\[N+](=O)[O-]:

conformer	shape	ΔE (kcal/mol)
1	C1-C2-C3-C4 -116°; C2-C3-C4-C5 -175°; C3-C4-C5-O6 22°; C4-C5-N7-C8 98°; N7-C8-N9-O10 -12°	0.00
2	C1-C2-C3-C4 -118°; C2-C3-C4-C5 -179°; C3-C4-C5-O6 -17°; C4-C5-N7-C8 -99°; N7-C8-N9-O10 13°	0.08
3	C1-C2-C3-C4 -114°; C2-C3-C4-C5 -70°; C3-C4-C5-O6 1°; C4-C5-N7-C8 99°; N7-C8-N9-O10 169°	0.19
4	C1-C2-C3-C4 -119°; C2-C3-C4-C5 59°; C3-C4-C5-O6 -112°; C4-C5-N7-C8 100°; N7-C8-N9-O10 -13°	1.21

C=CCCC(=O)/N=C/c1ccc(N)cc1:

conformer	shape	ΔE (kcal/mol)
1	C1-C2-C3-C4 -119°; C2-C3-C4-C5 60°; C3-C4-C5-O6 -129°; C4-C5-N7-C8 -138°; N7-C8-C9-C10 0°	0.00
2	C1-C2-C3-C4 -117°; C2-C3-C4-C5 -68°; C3-C4-C5-O6 -12°; C4-C5-N7-C8 -148°; N7-C8-C9-C10 179°	0.16
3	C1-C2-C3-C4 -118°; C2-C3-C4-C5 -177°; C3-C4-C5-O6 -1°; C4-C5-N7-C8 -144°; N7-C8-C9-C10 -180°	0.40
4	C1-C2-C3-C4 -1°; C2-C3-C4-C5 -180°; C3-C4-C5-O6 0°; C4-C5-N7-C8 179°; N7-C8-C9-C10 1°	1.00

C=CCCC(=O)/N=C\c1ccc(N)cc1:

conformer	shape	ΔE (kcal/mol)
1	C1-C2-C3-C4 -110°; C2-C3-C4-C5 -66°; C3-C4-C5-O6 -6°; C4-C5-N7-C8 -88°; N7-C8-C9-C10 -10°	0.00
2	C1-C2-C3-C4 -118°; C2-C3-C4-C5 -177°; C3-C4-C5-O6 11°; C4-C5-N7-C8 88°; N7-C8-C9-C10 -165°	0.35
3	C1-C2-C3-C4 119°; C2-C3-C4-C5 71°; C3-C4-C5-O6 4°; C4-C5-N7-C8 -88°; N7-C8-C9-C10 162°	0.45
4	C1-C2-C3-C4 0°; C2-C3-C4-C5 179°; C3-C4-C5-O6 -8°; C4-C5-N7-C8 -87°; N7-C8-C9-C10 165°	0.54
5	C1-C2-C3-C4 -10°; C2-C3-C4-C5 -77°; C3-C4-C5-O6 -20°; C4-C5-N7-C8 -106°; N7-C8-C9-C10 160°	1.07

C=CCCC(=O)/N=C\c1cccs1:

conformer	shape	ΔE (kcal/mol)
1	C1-C2-C3-C4 -111°; C2-C3-C4-C5 -67°; C3-C4-C5-O6 -4°; C4-C5-N7-C8 -90°; N7-C8-C9-C10 -13°	0.00
2	C1-C2-C3-C4 117°; C2-C3-C4-C5 70°; C3-C4-C5-O6 4°; C4-C5-N7-C8 -92°; N7-C8-C9-C10 -17°	0.33
3	C1-C2-C3-C4 -118°; C2-C3-C4-C5 -178°; C3-C4-C5-O6 -3°; C4-C5-N7-C8 -91°; N7-C8-C9-C10 -17°	0.39
4	C1-C2-C3-C4 1°; C2-C3-C4-C5 180°; C3-C4-C5-O6 -6°; C4-C5-N7-C8 -91°; N7-C8-C9-C10 -15°	0.48

C=NC(=O)CC(=O)O:

conformer	shape	ΔE (kcal/mol)
1	C1-N2-C3-O4 -70°; N2-C3-C5-C6 -75°; C3-C5-C6-O7 -6°; C5-C6-O8-H13 178°	0.00
2	C1-N2-C3-O4 -59°; N2-C3-C5-C6 -56°; C3-C5-C6-O7 137°; C5-C6-O8-H13 -178°	1.33
3	C1-N2-C3-O4 -50°; N2-C3-C5-C6 -174°; C3-C5-C6-O7 -102°; C5-C6-O8-H13 -177°	1.35
4	C1-N2-C3-O4 -34°; N2-C3-C5-C6 59°; C3-C5-C6-O7 140°; C5-C6-O8-H13 5°; hydrogen bond O8-H···N2 1.87 Å	2.12
5	C1-N2-C3-O4 -1°; N2-C3-C5-C6 180°; C3-C5-C6-O7 -180°; C5-C6-O8-H13 0°; hydrogen bond O8-H···O4 1.77 Å	2.82